Relaxed molecules: computed positions (Å); atoms in the order of the SMILES, hydrogens last

24
C11H11NO
N -2.120 5.088 1.982
C -1.751 4.107 1.492
C -1.259 2.856 0.922
C -0.359 2.123 1.914
O 0.101 0.911 1.350
C -0.811 -0.101 1.384
C -0.755 -1.189 0.605
C 0.197 -1.531 -0.450
C 1.332 -0.768 -0.758
C 2.183 -1.157 -1.786
C 1.925 -2.307 -2.525
C 0.806 -3.076 -2.224
C -0.046 -2.690 -1.198
H -2.110 2.227 0.657
H -0.705 3.067 0.009
H 0.524 2.717 2.137
H -0.894 1.933 2.846
H -1.594 0.008 2.128
H -1.537 -1.913 0.793
H 1.549 0.120 -0.188
H 3.054 -0.558 -2.009
H 2.592 -2.604 -3.323
H 0.596 -3.974 -2.787
H -0.915 -3.291 -0.968

Bonds of each atom but hydrogen, with their lengths:
N1: C2 1.157
C2: N1 1.157, C3 1.460
C3: C2 1.460, C4 1.527, H14 1.091, H15 1.089
C4: C3 1.527, O5 1.414, H16 1.087, H17 1.091
O5: C4 1.414, C6 1.363
C6: O5 1.363, C7 1.339, H18 1.086
C7: C6 1.339, C8 1.462, H19 1.082
C8: C7 1.462, C9 1.402, C13 1.401
C9: C8 1.402, C10 1.390, H20 1.077
C10: C9 1.390, C11 1.391, H21 1.080
C11: C10 1.391, C12 1.391, H22 1.082
C12: C11 1.391, C13 1.388, H23 1.080
C13: C8 1.401, C12 1.388, H24 1.081

Double bond: C6=C7
Triple bond: N1#C2
Aromatic bonds: C8:C9, C8:C13, C9:C10, C10:C11, C11:C12, C12:C13

C6=C7 Z: O5 and C8 on the same side

SMILES: N#CCCO/C=C\c1ccccc1

20
C6H10BrO2P
C 0.481 0.296 1.959
P -1.176 -0.435 1.645
C -2.057 1.061 1.061
C -0.900 -1.327 0.026
C -0.114 -0.550 -0.975
O -0.673 0.314 -1.677
C 1.306 -0.796 -1.079
C 2.021 -0.059 -1.970
O 1.519 0.866 -2.741
Br 3.869 -0.316 -2.182
H 1.213 -0.493 2.126
H 0.828 0.941 1.152
H 0.413 0.884 2.874
H -2.155 1.743 1.906
H -3.058 0.789 0.729
H -1.540 1.563 0.245
H -1.892 -1.531 -0.375
H -0.410 -2.272 0.259
H 1.790 -1.546 -0.478
H 0.533 0.867 -2.506

Bonds of each atom but hydrogen, with their lengths:
C1: P2 1.838, H11 1.089, H12 1.090, H13 1.090
P2: C1 1.838, C3 1.832, C4 1.869
C3: P2 1.832, H14 1.090, H15 1.089, H16 1.089
C4: P2 1.869, C5 1.491, H17 1.089, H18 1.090
C5: C4 1.491, O6 1.246, C7 1.445
O6: C5 1.246
C7: C5 1.445, C8 1.360, H19 1.076
C8: C7 1.360, O9 1.305, Br10 1.878
O9: C8 1.305, H20 1.014
Br10: C8 1.878

Double bonds: C5=O6, C7=C8

C7=C8 E: C5 and Br10 on opposite sides

SMILES: CP(C)CC(=O)/C=C(\O)Br

19
C5H10O4
C -0.726 -1.134 -1.717
O -0.603 0.088 -1.023
C 0.614 0.730 -1.334
C 0.822 1.893 -0.395
O 1.329 1.526 0.883
O 0.239 0.925 1.608
C 0.324 -0.439 1.594
C -0.886 -0.980 2.294
O 1.205 -1.069 1.091
H -1.697 -1.553 -1.467
H -0.672 -0.980 -2.799
H 0.061 -1.830 -1.415
H 0.583 1.105 -2.365
H 1.452 0.034 -1.236
H -0.097 2.467 -0.277
H 1.607 2.543 -0.782
H -1.732 -0.898 1.612
H -1.111 -0.407 3.189
H -0.713 -2.022 2.537

Bonds of each atom but hydrogen, with their lengths:
C1: O2 1.411, H10 1.087, H11 1.094, H12 1.093
O2: C1 1.411, C3 1.411
C3: O2 1.411, C4 1.509, H13 1.098, H14 1.094
C4: C3 1.509, O5 1.423, H15 1.090, H16 1.090
O5: C4 1.423, O6 1.440
O6: O5 1.440, C7 1.367
C7: O6 1.367, C8 1.499, O9 1.194
C8: C7 1.499, H17 1.090, H18 1.086, H19 1.084
O9: C7 1.194

Double bond: C7=O9

SMILES: COCCOOC(C)=O

22
C8H10O4
C -2.765 -2.665 -1.643
O -1.456 -2.416 -1.117
C -0.701 -1.614 -1.878
O -1.036 -1.184 -2.950
C 0.606 -1.306 -1.201
C 0.446 -0.147 -0.230
O -0.627 0.393 -0.059
C 1.683 0.253 0.475
C 1.820 1.379 1.192
C 0.811 2.429 1.402
C 0.628 2.974 2.754
O 1.367 3.699 1.781
H -3.305 -1.728 -1.749
H -3.251 -3.310 -0.920
H -2.697 -3.152 -2.611
H 1.346 -1.039 -1.955
H 0.969 -2.173 -0.649
H 2.530 -0.413 0.385
H 2.772 1.580 1.670
H -0.020 2.479 0.717
H -0.335 3.393 3.016
H 1.215 2.571 3.570

Bonds of each atom but hydrogen, with their lengths:
C1: O2 1.433, H13 1.087, H14 1.084, H15 1.086
O2: C1 1.433, C3 1.339
C3: O2 1.339, O4 1.203, C5 1.504
O4: C3 1.203
C5: C3 1.504, C6 1.520, H16 1.090, H17 1.090
C6: C5 1.520, O7 1.213, C8 1.479
O7: C6 1.213
C8: C6 1.479, C9 1.342, H18 1.081
C9: C8 1.342, C10 1.471, H19 1.084
C10: C9 1.471, C11 1.469, O12 1.437, H20 1.078
C11: C10 1.469, O12 1.421, H21 1.082, H22 1.083
O12: C10 1.437, C11 1.421

Double bonds: C3=O4, C6=O7, C8=C9

C8=C9 Z: C6 and C10 on the same side

SMILES: COC(=O)CC(=O)/C=C\[C@H]1CO1